Distorted molecules, calculated positions (bohr) and forces (hartree/bohr, ±0.00018). Atoms in the order of the SMILES, hydrogens last

# C[Si](C)(C)CC(=O)O/N=C/C(F)F

Energy above the relaxed shape: 0.2358 hartree

26
positions, forces
C 1.770 -0.508 3.190 -0.0410 0.1659 0.0997
Si 1.451 2.920 1.651 -0.1169 -0.0471 0.0930
C 4.030 3.542 0.086 0.2095 0.0618 -0.1100
C 0.981 5.541 4.059 -0.0888 -0.1332 0.0267
C -1.426 2.827 -0.489 0.0238 0.0140 -0.0459
C -0.715 0.773 -2.614 -0.2143 0.0269 0.3345
O 0.329 0.796 -4.321 0.1541 -0.0115 -0.2519
O -2.294 -1.373 -1.283 0.0337 -0.0099 -0.0796
N -2.047 -3.364 -3.194 0.0130 0.0335 0.0293
C -3.291 -5.217 -2.474 -0.0294 -0.0635 0.0195
C -2.825 -7.659 -3.973 -0.0612 -0.0222 0.0145
F -2.088 -9.598 -2.442 0.0063 0.0165 0.0001
F -5.262 -8.575 -4.832 0.0373 0.0219 0.0039
H 3.066 -0.074 4.646 0.0337 -0.0085 0.0074
H 2.141 -1.557 1.843 0.0415 -0.1144 -0.1186
H 0.169 -0.839 4.296 -0.0342 -0.0157 0.0040
H 4.089 5.551 -0.811 -0.0104 -0.0271 0.0172
H 4.791 2.449 -1.838 -0.0217 0.0170 0.0576
H 6.029 3.892 1.517 -0.0605 -0.0197 -0.0403
H -1.033 4.732 5.499 0.0480 0.0240 -0.0505
H 2.085 5.448 5.591 0.0582 0.0132 0.0482
H 0.452 7.124 3.253 -0.0198 0.0861 -0.0302
H -1.591 4.596 -1.698 -0.0004 -0.0142 0.0220
H -3.179 2.427 0.588 0.0128 -0.0017 -0.0149
H -4.615 -5.306 -0.744 0.0253 0.0014 -0.0286
H -1.541 -7.557 -5.541 0.0013 0.0063 -0.0070

# C[S@@](=O)[C@H](C#N)CS

Energy above the relaxed shape: 0.0045 hartree

15
positions, forces
C 2.208 -1.313 -2.893 -0.0051 0.0190 -0.0196
S 0.365 -3.183 -0.816 -0.0215 0.0014 -0.0106
O 2.022 -4.102 1.186 0.0130 -0.0048 0.0126
C -1.487 -0.587 0.693 -0.0105 -0.0060 -0.0013
C -2.953 0.742 -1.233 -0.0144 0.0200 -0.0279
N -3.985 1.861 -2.854 0.0179 -0.0208 0.0297
C 0.204 1.172 2.227 -0.0213 -0.0181 0.0259
S -1.629 3.085 4.455 0.0019 -0.0003 -0.0085
H 3.395 -0.068 -1.809 0.0079 0.0021 0.0057
H 1.052 -0.108 -4.187 0.0034 -0.0138 0.0112
H 3.350 -2.574 -4.035 0.0012 -0.0026 0.0013
H -2.844 -1.666 1.892 0.0123 0.0095 -0.0039
H 1.414 -0.022 3.410 -0.0004 0.0035 -0.0034
H 1.309 2.359 1.077 0.0134 0.0134 -0.0146
H -2.845 4.457 2.685 0.0021 -0.0024 0.0034